Geometry, computed (gas phase, Å, at the energy minimum)

**C=C[C@@H]1CCC[C@H](O)O1, C7H12O2**

21
C7H12O2
H 0.056 -1.067 -1.857
H -2.595 -0.356 1.462
H 2.291 -0.170 -0.903
H 1.033 1.075 -2.619
H 2.422 1.540 -0.538
C 1.103 0.441 0.780
C -0.635 -0.900 1.984
H 0.026 -1.256 2.767
C 0.627 0.997 -1.611
H 0.630 1.346 1.167
H 1.864 0.129 1.497
C -1.928 -0.711 2.233
C -0.404 -0.106 -1.575
C 0.030 -0.638 0.672
O -1.445 0.219 -2.435
C 1.720 0.708 -0.588
H -2.337 -0.910 3.212
O -0.951 -0.254 -0.278
H -2.129 -0.447 -2.324
H 0.509 -1.569 0.328
H 0.112 1.930 -1.376

Rotational constants (GHz): 2.456, 1.353, 0.937

**C=C[C@@H](OC(=O)CCC)C(F)F, C8H12F2O2**

24
C8H12F2O2
H -0.590 3.503 -1.900
H 1.283 -3.071 -0.551
O -0.039 1.101 1.114
F -0.531 -2.701 2.306
C 0.126 1.604 -1.242
C 0.176 0.737 -0.014
H -1.357 -1.112 1.433
H -2.568 1.969 -1.843
O 0.526 -0.529 -0.329
C 2.720 -2.846 0.970
H 3.346 -3.658 0.630
C -0.668 -1.923 1.206
C -0.748 2.834 -1.053
H -2.833 3.373 -0.812
H -0.423 3.364 -0.158
C -2.224 2.480 -0.944
F -1.213 -2.689 0.228
C 1.600 -2.527 0.329
H -2.404 1.827 -0.090
H 1.131 -0.884 1.625
H 3.036 -2.307 1.853
H -0.210 0.994 -2.081
C 0.704 -1.425 0.782
H 1.159 1.887 -1.458

Rotational constants (GHz): 1.568, 0.489, 0.432

**N=C(CCF)OCOC(F)(F)F, C5H7F4NO2**

19
C5H7F4NO2
H 2.189 0.562 -0.231
F -3.321 2.335 0.238
C -2.667 2.009 -0.882
H -1.796 0.555 0.916
F -1.497 2.644 -0.840
C 1.845 -0.471 -0.291
F -3.357 2.457 -1.912
H 2.494 -2.415 0.394
H 3.799 -1.356 -0.185
H -2.139 -0.972 0.061
O -0.429 0.011 -0.532
C 2.854 -1.387 0.353
N 0.091 -1.043 1.412
O -2.536 0.676 -1.020
H 1.770 -0.716 -1.351
F 3.105 -0.984 1.660
C 0.468 -0.553 0.307
C -1.755 0.037 -0.039
H 0.883 -1.389 1.942

Rotational constants (GHz): 2.597, 0.342, 0.334

**CS(=O)(=O)C1=CCC[C@@H]1Cc1ccccc1, C13H16O2S**

32
C13H16O2S
H 0.881 -1.996 0.510
H 0.568 0.779 3.774
C -0.122 0.055 -1.459
H 0.084 -3.177 -0.522
H 2.844 -0.189 3.903
C 1.151 0.642 2.874
H -3.828 -0.334 -2.116
C 2.642 0.322 0.559
H -0.372 1.450 1.592
H 3.235 0.211 -0.341
C 0.607 -1.305 -1.559
H -4.390 1.327 -1.764
H 1.687 -1.186 -1.632
C -3.523 0.681 -1.881
H -0.451 0.390 -2.446
O -2.252 2.031 -0.074
S -2.702 0.687 -0.317
H -2.854 1.084 -2.637
H 4.182 -0.454 1.836
C 0.617 1.015 1.646
H 1.543 1.395 -1.582
H -1.841 -1.888 0.757
O -3.557 0.039 0.633
C 3.180 -0.052 1.786
C 2.430 0.100 2.948
H 0.135 2.083 -0.776
C 0.747 1.186 -0.865
H 0.266 -1.824 -2.455
C 0.178 -2.111 -0.319
C 1.352 0.845 0.470
C -1.301 -0.321 -0.589
C -1.135 -1.483 0.047

Rotational constants (GHz): 0.900, 0.350, 0.316

**COc1cccc(C(=O)CCc2ccccc2)c1, C16H16O2**

34
C16H16O2
C -4.119 -1.530 0.678
C 3.239 0.633 -2.256
H 1.640 2.010 -0.605
H -3.100 -3.045 -0.426
H 4.384 0.184 -4.012
C -0.463 0.682 0.567
O -0.412 1.765 1.117
H 2.515 1.235 -2.792
H -6.066 1.622 2.936
H -0.964 -1.810 -0.515
H -5.061 -2.057 0.724
C 4.049 -0.300 -0.202
C -1.814 -1.374 -0.013
H 6.051 -1.182 -2.791
H -2.714 1.404 1.690
C 0.740 0.118 -0.156
C -5.085 1.444 2.510
C -4.026 -0.272 1.284
C 5.229 -0.724 -2.260
C -2.831 0.431 1.240
H 2.204 1.293 0.885
H 1.009 -0.837 0.306
H 3.962 -0.428 0.870
C 3.103 0.469 -0.877
C 1.933 1.066 -0.146
C 4.293 0.043 -2.944
H 5.832 -1.484 -0.345
O -5.156 0.175 1.887
C 5.105 -0.894 -0.885
C -1.724 -0.123 0.587
H 0.453 -0.119 -1.183
C -3.020 -2.072 0.038
H -4.852 2.225 1.785
H -4.335 1.451 3.302

Rotational constants (GHz): 1.258, 0.145, 0.137

**C/C=N/CCO, C4H9NO**

15
C4H9NO
H 0.362 -0.286 -1.808
H 1.789 -2.244 -1.170
C -0.897 0.982 -0.098
H -1.327 1.524 1.913
C -1.740 1.672 0.919
H 1.435 -1.144 1.369
N 0.149 0.338 0.216
H -2.760 1.289 0.888
C 1.168 -1.745 -0.428
H -1.218 1.054 -1.144
H 1.847 0.206 -0.957
O 1.871 -1.784 0.797
H 0.221 -2.289 -0.351
C 0.893 -0.313 -0.849
H -1.792 2.740 0.704

Rotational constants (GHz): 9.447, 1.661, 1.506